# Isomers, computed (gas phase, 298.15 K)

## C10H7FN2O4 (±0.012 eV)

isomer                                            enthalpy above the lowest of these (eV)
O=C1NC(=O)[C@@H](c2ccc([N+](=O)[O-])cc2)[C@@H]1F  0.000
O=C1NC(=O)[C@@H](c2ccc([N+](=O)[O-])cc2)[C@H]1F   0.052

## C9H13NO2 (±0.01 eV)

isomer                             enthalpy above the lowest of these (eV)
C=C[C@@H]1CCC(=O)[C@@H](C(N)=O)C1  0.000
C=C[C@@H]1CCC(=O)[C@H](C(N)=O)C1   0.003

## C12H10F3N (±0.03 eV)

isomer                                enthalpy above the lowest of these (eV)
NCc1cccc2ccc(C(F)(F)F)cc12            0.000
FC(F)(F)c1ccc(Cc2ccccc2)[nH]1         0.337
FC(F)(F)c1cccc2cc(C3CC3)[nH]c12       0.772
N#CCC/C=C/c1ccc(C(F)(F)F)cc1          0.869
FC(F)(F)c1cc2cccc(C3CC3)c2[nH]1       0.925
N#C[C@@H]1CC[C@H]1c1ccc(C(F)(F)F)cc1  1.109

## C7H13NOSi (±0.02 eV)

isomer                        enthalpy above the lowest of these (eV)
C[Si](C)(C)O/C=C\CC#N         0.000
C[Si](C)(C)[C@@H](C=O)CC#N    0.661
C[Si](C)(C)C[C@@H](C#N)C=O    0.855
C[Si](C)(C)C=C=CC(N)=O        1.036
C[Si](C)(C)[C@@H](O)/C=C/C#N  1.235
C[Si](C)(C)/C=C/[C@@H](O)C#N  1.346
C[Si](C)(C)/C=C/OCC#N         1.573
O=C(C[SiH3])/N=C/C1CCC1       2.641
O=C(CC1CCC1)/N=C\[SiH3]       2.991
CC#CCN(C)C(=O)C[SiH3]         3.026
CC#CC/N=C(\C[SiH3])OC         3.743
CC#CC/C(=N\C[SiH3])OC         3.873